Distorted molecules, calculated forces (eV/Å, ±0.009) and positions (Å). Atoms in the order of the SMILES, hydrogens last

**CC#CCC(=O)O/N=C/CC#N**

Energy above the relaxed shape: 0.96 eV

20
forces, positions
C 0.00 0.04 0.00 -0.74 5.16 -0.65
C -0.02 0.05 -0.02 -0.28 3.86 -0.18
C 0.03 -0.09 0.03 0.09 2.78 0.21
C 0.00 0.02 -0.02 0.53 1.48 0.67
C -0.01 0.04 -0.01 -0.03 0.34 -0.15
O -0.02 0.00 -0.02 -0.77 0.40 -1.07
O 0.00 -0.19 0.02 0.50 -0.83 0.37
N -0.16 -0.34 -0.27 0.01 -1.97 -0.30
C 1.46 0.98 1.72 0.55 -3.00 0.21
C -5.23 1.21 -5.12 0.32 -4.36 -0.22
C 0.32 -0.95 1.74 -0.32 -5.24 0.67
N -0.35 -0.12 -0.06 -0.70 -5.95 1.50
H 0.01 -0.01 -0.01 -1.65 5.46 -0.13
H -0.01 -0.02 0.00 0.02 5.93 -0.48
H 0.00 0.00 0.01 -0.95 5.13 -1.72
H 0.00 0.00 0.01 0.24 1.31 1.71
H 0.00 0.00 0.00 1.62 1.40 0.65
H 0.06 0.59 0.17 1.26 -2.95 1.04
H 2.29 -0.48 2.21 -0.59 -4.19 -1.13
H 1.64 -0.72 -0.37 1.04 -4.79 -0.84

**C=CCOC/C=C/P(C)C**

Energy above the relaxed shape: 1.83 eV

25
forces, positions
C 2.48 -4.51 0.73 3.11 0.97 -1.29
C 1.51 5.06 -2.12 2.57 2.10 -1.55
C -0.86 2.63 -0.64 1.20 2.56 -1.29
O -0.57 -2.38 0.08 0.54 1.58 -0.63
C 0.10 5.19 -0.04 -0.80 1.80 -0.45
C -1.85 -4.86 2.47 -1.53 0.77 0.15
C 4.95 2.64 -2.81 -1.12 -0.49 0.49
P -1.81 -2.42 0.81 -2.01 -1.74 1.24
C 2.70 2.13 1.63 -1.65 -3.21 0.10
C -0.79 3.37 0.77 -0.85 -2.21 2.56
H -2.33 0.76 0.54 4.22 0.70 -1.54
H 0.64 0.77 -0.48 2.51 0.15 -0.82
H -1.48 -1.69 0.85 3.26 2.94 -2.01
H 1.03 -0.57 1.54 0.64 2.87 -2.28
H 0.17 -1.03 -1.06 1.20 3.51 -0.62
H 0.66 -0.68 0.54 -1.33 2.21 -1.38
H -0.29 -1.18 -0.90 -0.86 2.73 0.26
H 0.22 0.82 -0.62 -2.56 0.90 0.51
H -2.72 0.49 0.62 0.04 -0.73 0.21
H -1.35 0.20 -2.35 -2.12 -3.02 -0.79
H -0.84 -1.49 0.81 -1.92 -4.12 0.52
H -0.58 0.11 0.08 -0.56 -3.26 -0.09
H -0.90 -2.36 1.18 -1.16 -3.07 3.02
H -0.14 -0.67 -0.73 -0.81 -1.41 3.35
H 2.04 -0.32 -0.89 0.12 -2.33 2.22